A relaxed molecule: calculated positions (Å); atoms in the order of the SMILES, hydrogens last

C=C(CO/C=C\OC)C(C)(C)C

atom,x (Å),y (Å),z (Å)
C1,-2.137,1.279,-1.112
C2,-1.524,0.575,-0.156
C3,-1.127,1.299,1.105
O4,0.258,1.190,1.422
C5,1.062,1.914,0.597
C6,2.347,1.611,0.415
O7,2.937,0.556,1.041
C8,4.028,0.021,0.313
C9,-1.237,-0.919,-0.261
C10,-2.112,-1.575,-1.329
C11,0.233,-1.148,-0.642
C12,-1.509,-1.604,1.081
H13,-2.296,2.343,-0.993
H14,-2.506,0.831,-2.023
H15,-1.401,2.354,1.018
H16,-1.643,0.884,1.968
H17,0.633,2.786,0.120
H18,2.975,2.241,-0.202
H19,4.475,-0.746,0.936
H20,3.690,-0.421,-0.626
H21,4.771,0.794,0.101
H22,-1.883,-1.195,-2.324
H23,-3.171,-1.412,-1.133
H24,-1.925,-2.649,-1.338
H25,0.408,-2.219,-0.765
H26,0.909,-0.775,0.125
H27,0.466,-0.652,-1.584
H28,-2.538,-1.446,1.406
H29,-0.836,-1.239,1.857
H30,-1.348,-2.678,0.980